## Bond dissociation enthalpies (computed, isolated molecules, 298.15 K, some bonds left out, ±0.02 eV)

### O=C(O)CC(=O)OC1CO1

bond	radicals formed	bond dissociation enthalpy (eV)
C-O	O=[C]CC(=O)OC1CO1 + hydroxyl radical ([OH])	4.737
C-C	O=[C]O + [CH2]C(=O)OC1CO1	3.727
C-C	[CH2]C(=O)O + O=[C]OC1CO1	3.758
C-O	O=[C]CC(=O)O + [O]C1CO1	3.895
C-O	[O]C(=O)CC(=O)O + [CH]1CO1	4.251
O-H	[O]C(=O)CC(=O)OC1CO1 + hydrogen atom ([H])	4.805
C-H	O=C(O)[CH]C(=O)OC1CO1 + hydrogen atom ([H])	4.045
C-H	O=C(O)CC(=O)O[C]1CO1 + hydrogen atom ([H])	4.576
C-H	O=C(O)CC(=O)OC1[CH]O1 + hydrogen atom ([H])	4.526

### O=C(O)CC(=O)OCc1ccccc1

bond	radicals formed	bond dissociation enthalpy (eV)
C-O	O=[C]CC(=O)OCc1ccccc1 + hydroxyl radical ([OH])	4.775
C-C	O=[C]O + [CH2]C(=O)OCc1ccccc1	3.779
C-C	[CH2]C(=O)O + O=[C]OCc1ccccc1	3.793
C-O	O=[C]CC(=O)O + [O]Cc1ccccc1	4.390
C-O	[O]C(=O)CC(=O)O + benzyl radical ([CH2]c1ccccc1)	3.428
C-C	[CH2]OC(=O)CC(=O)O + phenyl radical ([c]1ccccc1)	4.473
O-H	[O]C(=O)CC(=O)OCc1ccccc1 + hydrogen atom ([H])	4.824
C-H	O=C(O)[CH]C(=O)OCc1ccccc1 + hydrogen atom ([H])	4.041
C-H	O=C(O)CC(=O)O[CH]c1ccccc1 + hydrogen atom ([H])	3.802
C-H	O=C(O)CC(=O)OCc1[c]cccc1 + hydrogen atom ([H])	4.901
C-H	O=C(O)CC(=O)OCc1c[c]ccc1 + hydrogen atom ([H])	4.900
C-H	O=C(O)CC(=O)OCc1cc[c]cc1 + hydrogen atom ([H])	4.901

### O=C(O)CC(=O)OF

bond	radicals formed	bond dissociation enthalpy (eV)
C-O	O=[C]CC(=O)OF + hydroxyl radical ([OH])	4.746
C-C	O=[C]O + [CH2]C(=O)OF	3.702
C-O	O=[C]CC(=O)O + [O]F	3.836
F-O	[O]C(=O)CC(=O)O + fluorine atom ([F])	1.714
O-H	[O]C(=O)CC(=O)OF + hydrogen atom ([H])	4.843
C-H	O=C(O)[CH]C(=O)OF + hydrogen atom ([H])	4.117

### O=C(O)CC(=O)OOC(F)(F)F

bond	radicals formed	bond dissociation enthalpy (eV)
C-O	O=[C]CC(=O)OOC(F)(F)F + hydroxyl radical ([OH])	4.750
C-C	O=[C]O + [CH2]C(=O)OOC(F)(F)F	3.704
C-O	O=[C]CC(=O)O + [O]OC(F)(F)F	3.525
O-O	[O]C(=O)CC(=O)O + [O]C(F)(F)F	1.799
C-O	[O]OC(=O)CC(=O)O + F[C](F)F	3.747
O-H	[O]C(=O)CC(=O)OOC(F)(F)F + hydrogen atom ([H])	4.841
C-H	O=C(O)[CH]C(=O)OOC(F)(F)F + hydrogen atom ([H])	4.116

### O=C(O)CC(=O)OOc1ccccc1

bond	radicals formed	bond dissociation enthalpy (eV)
C-O	O=[C]CC(=O)OOc1ccccc1 + hydroxyl radical ([OH])	4.764
C-C	O=[C]O + [CH2]C(=O)OOc1ccccc1	3.778
C-O	O=[C]CC(=O)O + [O]Oc1ccccc1	3.385
O-O	[O]C(=O)CC(=O)O + phenoxy radical ([O]c1ccccc1)	0.712
C-O	[O]OC(=O)CC(=O)O + phenyl radical ([c]1ccccc1)	3.901
O-H	[O]C(=O)CC(=O)OOc1ccccc1 + hydrogen atom ([H])	4.839
C-H	O=C(O)[CH]C(=O)OOc1ccccc1 + hydrogen atom ([H])	4.102
C-H	O=C(O)CC(=O)OOc1[c]cccc1 + hydrogen atom ([H])	4.982
C-H	O=C(O)CC(=O)OOc1c[c]ccc1 + hydrogen atom ([H])	4.894
C-H	O=C(O)CC(=O)OOc1cc[c]cc1 + hydrogen atom ([H])	4.929

### O=C(O)CC(=O)OS

bond	radicals formed	bond dissociation enthalpy (eV)
C-O	O=[C]CC(=O)OS + hydroxyl radical ([OH])	4.736
C-C	O=[C]O + [CH2]C(=O)OS	3.698
C-C	[CH2]C(=O)O + O=[C]OS	3.698
C-O	O=[C]CC(=O)O + [O]S	2.796
O-S	[O]C(=O)CC(=O)O + sulfanyl radical ([SH])	2.706
O-H	[O]C(=O)CC(=O)OS + hydrogen atom ([H])	4.815
C-H	O=C(O)[CH]C(=O)OS + hydrogen atom ([H])	4.041
S-H	O=C(O)CC(=O)O[S] + hydrogen atom ([H])	3.600

### O=C(O)CC(=O)Oc1ccc(C(F)(F)F)cc1

bond	radicals formed	bond dissociation enthalpy (eV)
C-O	O=[C]CC(=O)Oc1ccc(C(F)(F)F)cc1 + hydroxyl radical ([OH])	4.754
C-C	O=[C]O + [CH2]C(=O)Oc1ccc(C(F)(F)F)cc1	3.750
C-C	[CH2]C(=O)O + O=[C]Oc1ccc(C(F)(F)F)cc1	3.749
C-O	O=[C]CC(=O)O + [O]c1ccc(C(F)(F)F)cc1	3.412
C-O	[O]C(=O)CC(=O)O + FC(F)(F)c1cc[c]cc1	4.443
C-C	O=C(O)CC(=O)Oc1cc[c]cc1 + F[C](F)F	4.810
C-F	O=C(O)CC(=O)Oc1ccc([C](F)F)cc1 + fluorine atom ([F])	5.186
O-H	[O]C(=O)CC(=O)Oc1ccc(C(F)(F)F)cc1 + hydrogen atom ([H])	4.829
C-H	O=C(O)[CH]C(=O)Oc1ccc(C(F)(F)F)cc1 + hydrogen atom ([H])	4.089
C-H	O=C(O)CC(=O)Oc1[c]cc(C(F)(F)F)cc1 + hydrogen atom ([H])	4.997
C-H	O=C(O)CC(=O)Oc1c[c]c(C(F)(F)F)cc1 + hydrogen atom ([H])	4.961

### O=C(O)CC(=O)Oc1ccc(F)cc1

bond	radicals formed	bond dissociation enthalpy (eV)
C-O	O=[C]CC(=O)Oc1ccc(F)cc1 + hydroxyl radical ([OH])	4.749
C-C	O=[C]O + [CH2]C(=O)Oc1ccc(F)cc1	3.755
C-C	[CH2]C(=O)O + O=[C]Oc1ccc(F)cc1	3.774
C-O	O=[C]CC(=O)O + [O]c1ccc(F)cc1	3.294
C-O	[O]C(=O)CC(=O)O + Fc1cc[c]cc1	4.446
C-F	O=C(O)CC(=O)Oc1cc[c]cc1 + fluorine atom ([F])	5.486
O-H	[O]C(=O)CC(=O)Oc1ccc(F)cc1 + hydrogen atom ([H])	4.819
C-H	O=C(O)[CH]C(=O)Oc1ccc(F)cc1 + hydrogen atom ([H])	4.065
C-H	O=C(O)CC(=O)Oc1[c]cc(F)cc1 + hydrogen atom ([H])	4.992
C-H	O=C(O)CC(=O)Oc1c[c]c(F)cc1 + hydrogen atom ([H])	5.009